Conformers, computed (gas phase, atoms numbered as in the SMILES, hydrogens last, ±0.004 eV)

O=S(=O)(c1cnccn1)[C@@H]1CCN[C@H]2OCCCO[C@@H]2O1:

conformer  shape                                   ΔE (eV)
1          O1-S2-C4-C5 -6°; O1-S2-C10-C11 64°      0.000
2          O1-S2-C4-C5 -13°; O1-S2-C10-C11 62°     0.029
3          O1-S2-C4-C5 -7°; O1-S2-C10-C11 60°      0.067
4          O1-S2-C4-C5 -114°; O1-S2-C10-C11 -173°  0.094

O=S(=O)(c1cnccn1)[C@@H]1CCN[C@H]2OCCCO[C@H]2O1:

conformer  shape                               ΔE (eV)
1          O1-S2-C4-C5 -7°; O1-S2-C10-C11 67°  0.000
2          O1-S2-C4-C5 -8°; O1-S2-C10-C11 65°  0.064
3          O1-S2-C4-C5 1°; O1-S2-C10-C11 67°   0.087
4          O1-S2-C4-C5 -4°; O1-S2-C10-C11 63°  0.091
5          O1-S2-C4-C5 -7°; O1-S2-C10-C11 66°  0.092

NCCSC(=O)CN:

conformer  shape                                                                                     ΔE (eV)
1          H9-N1-C2-C3 51°; N1-C2-C3-S4 61°; C2-C3-S4-C5 -97°; C3-S4-C5-O6 -4°; S4-C5-C7-N8 163°     0.000
2          H9-N1-C2-C3 59°; N1-C2-C3-S4 61°; C2-C3-S4-C5 81°; C3-S4-C5-O6 1°; S4-C5-C7-N8 -178°      0.006
3          H9-N1-C2-C3 -58°; N1-C2-C3-S4 -179°; C2-C3-S4-C5 81°; C3-S4-C5-O6 2°; S4-C5-C7-N8 -178°   0.011
4          H9-N1-C2-C3 -72°; N1-C2-C3-S4 180°; C2-C3-S4-C5 -82°; C3-S4-C5-O6 -1°; S4-C5-C7-N8 -178°  0.016
5          H9-N1-C2-C3 -75°; N1-C2-C3-S4 177°; C2-C3-S4-C5 81°; C3-S4-C5-O6 0°; S4-C5-C7-N8 179°     0.044

C=CO[C@@H](/C=C\c1cccs1)c1ccc(Cl)cc1:

conformer  shape                                                                                      ΔE (eV)
1          C1-C2-O3-C4 -1°; C2-O3-C4-C5 77°; O3-C4-C5-C6 -137°; C5-C6-C7-C8 -30°; O3-C4-C12-C13 30°   0.000
2          C1-C2-O3-C4 3°; C2-O3-C4-C5 164°; O3-C4-C5-C6 -95°; C5-C6-C7-C8 33°; O3-C4-C12-C13 154°    0.017
3          C1-C2-O3-C4 4°; C2-O3-C4-C5 165°; O3-C4-C5-C6 -144°; C5-C6-C7-C8 55°; O3-C4-C12-C13 154°   0.064
4          C1-C2-O3-C4 -2°; C2-O3-C4-C5 72°; O3-C4-C5-C6 -159°; C5-C6-C7-C8 51°; O3-C4-C12-C13 -36°   0.091
5          C1-C2-O3-C4 3°; C2-O3-C4-C5 165°; O3-C4-C5-C6 -130°; C5-C6-C7-C8 -78°; O3-C4-C12-C13 143°  0.095

C=C[C@@H](CCO)C[C@H](C=C)c1ccc(C)cc1:

conformer  shape                                                                                      ΔE (eV)
1          C1-C2-C3-C4 119°; C2-C3-C4-C5 -65°; C3-C4-C5-O6 74°; C4-C5-O6-H26 -61°; C2-C3-C7-C8 61°    0.000
2          C1-C2-C3-C4 117°; C2-C3-C4-C5 -170°; C3-C4-C5-O6 174°; C4-C5-O6-H26 62°; C2-C3-C7-C8 62°   0.087
3          C1-C2-C3-C4 -126°; C2-C3-C4-C5 71°; C3-C4-C5-O6 -69°; C4-C5-O6-H26 55°; C2-C3-C7-C8 176°   0.096
4          C1-C2-C3-C4 125°; C2-C3-C4-C5 -55°; C3-C4-C5-O6 -55°; C4-C5-O6-H26 77°; C2-C3-C7-C8 -75°   0.123
5          C1-C2-C3-C4 121°; C2-C3-C4-C5 -68°; C3-C4-C5-O6 -64°; C4-C5-O6-H26 173°; C2-C3-C7-C8 -76°  0.129

COC(=O)c1nsc(NC(C)=O)n1:

conformer  shape                                                                   ΔE (eV)
1          C1-O2-C3-O4 0°; O2-C3-C5-N6 0°; S7-C8-N9-C10 0°; C8-N9-C10-C11 -178°    0.000
2          C1-O2-C3-O4 0°; O2-C3-C5-N6 -178°; S7-C8-N9-C10 0°; C8-N9-C10-C11 178°  0.027
3          C1-O2-C3-O4 0°; O2-C3-C5-N6 0°; S7-C8-N9-C10 -180°; C8-N9-C10-C11 -1°   0.251
4          C1-O2-C3-O4 0°; O2-C3-C5-N6 0°; S7-C8-N9-C10 0°; C8-N9-C10-C11 0°       0.259
5          C1-O2-C3-O4 0°; O2-C3-C5-N6 180°; S7-C8-N9-C10 1°; C8-N9-C10-C11 0°     0.274